Bonds broken and formed (computed, gas phase, 298.15 K, bond dissociation enthalpies in kcal/mol, ±0.6 kcal/mol)

COC(=O)c1cnccc1N + chlorine, ClCl → COC(=O)c1cnccc1Cl + NCl: ΔH 15.5 kcal/mol
  broken: C-N in COC(=O)c1cnccc1N 111.5, Cl-Cl in chlorine, ClCl 57.8
  formed: C-Cl in COC(=O)c1cnccc1Cl 92.5, N-Cl in NCl 61.3

COC(=O)c1cnccc1N(C)C + methane, C → ethane, CC + CN(C)c1ccncc1C(=O)O: ΔH -7.6 kcal/mol
  broken: C-O in COC(=O)c1cnccc1N(C)C 83.6, C-H in methane, C 104.7
  formed: C-C in ethane, CC 90.0, O-H in CN(C)c1ccncc1C(=O)O 105.9